**Electron affinities of radicals (computed, isolated molecules, 298.15 K, from a machine-learned potential, ±2 kJ/mol)**

radical	anion	electron affinity (kJ/mol)
COC(=O)[CH]NC(=O)C(N)OC(C)=O	COC(=O)[CH-]NC(=O)C(N)OC(C)=O	161.0
COC(=O)C[N]C(=O)C(N)OC(C)=O	COC(=O)C[N-]C(=O)C(N)OC(C)=O	319.8
COC(=O)CNC(=O)[C](N)OC(C)=O	COC(=O)CNC(=O)[C-](N)OC(C)=O	157.6
[CH2]C(=O)OC(N)C(=O)NCC(=O)OC	[CH2-]C(=O)OC(N)C(=O)NCC(=O)OC	213.7